## Geometry and vibrations (calculated, gas phase, Å, at the energy minimum)

### CN(C)c1ccc(O[C@H]2CC[C@H]3SCCC[C@@H]3C2)cc1, C17H25NOS

Frequencies (harmonic, cm-1): 10, 29, 48, 53, 80, 107, 125, 166, 185, 186, 207, 241, 266, 279, 308, 320, 336, 346, 354, 386, 397, 421, 425, 434, 471, 489, 497, 515, 523, 576, 644, 679, 699, 722, 735, 771, 804, 805, 831, 837, 846, 864, 885, 903, 928, 930, 956, 959, 970, 985, 1005, 1023, 1035, 1051, 1075, 1083, 1089, 1112, 1122, 1130, 1132, 1144, 1161, 1163, 1190, 1196, 1206, 1213, 1218, 1254, 1259, 1274, 1278, 1291, 1308, 1325, 1329, 1333, 1351, 1360, 1369, 1372, 1382, 1386, 1391, 1395, 1402, 1407, 1445, 1462, 1470, 1475, 1483, 1484, 1487, 1494, 1497, 1498, 1504, 1517, 1535, 1558, 1623, 1670, 2970, 2977, 2988, 3000, 3015, 3024, 3026, 3030, 3033, 3041, 3047, 3061, 3077, 3080, 3089, 3091, 3093, 3098, 3104, 3132, 3140, 3193, 3199, 3221, 3222
Zero-point energy: 248.0 kcal/mol
Entropy at 298.15 K (vibrations below 60 cm^-1 counted as 60): 585.3 J/(mol K)
Rotational constants (GHz): 0.620, 0.141, 0.130

45
CN(C)c1ccc(O[C@H]2CC[C@H]3SCCC[C@@H]3C2)cc1 C17H25NOS
C -5.1465 -0.4510 2.0258
N -4.2238 -1.5657 1.9536
C -3.9843 -2.2266 3.2194
C -3.1182 -1.4113 1.1094
C -1.9622 -2.1854 1.2652
C -0.8829 -2.0719 0.3913
C -0.9235 -1.1665 -0.6610
O 0.0606 -1.0057 -1.5979
C 1.3968 -1.3702 -1.2489
C 2.2141 -1.1888 -2.5161
C 2.2811 0.2760 -2.9351
C 2.8143 1.1471 -1.8030
S 2.8421 2.8618 -2.3886
C 3.4177 3.6565 -0.8724
C 2.5356 3.3263 0.3213
C 2.5154 1.8322 0.6187
C 1.9795 0.9869 -0.5329
C 1.9332 -0.4866 -0.1303
C -2.0559 -0.3727 -0.8151
C -3.1315 -0.4884 0.0502
H -4.6644 0.4796 2.3523
H -5.6135 -0.2751 1.0595
H -5.9370 -0.6991 2.7289
H -3.6716 -3.2564 3.0605
H -4.9141 -2.2497 3.7813
H -3.2199 -1.7221 3.8249
H -1.8847 -2.8985 2.0709
H -0.0180 -2.6979 0.5546
H 1.4221 -2.4222 -0.9504
H 1.7779 -1.7918 -3.3126
H 3.2212 -1.5693 -2.3278
H 2.9160 0.3857 -3.8154
H 1.2823 0.6223 -3.2062
H 3.8483 0.8557 -1.5794
H 4.4497 3.3542 -0.6811
H 3.4172 4.7253 -1.0825
H 2.9034 3.8683 1.1961
H 1.5206 3.6759 0.1218
H 3.5325 1.4987 0.8558
H 1.9093 1.6426 1.5076
H 0.9609 1.3149 -0.7659
H 1.3242 -0.5997 0.7683
H 2.9420 -0.8301 0.1216
H -2.0812 0.3411 -1.6267
H -3.9848 0.1514 -0.1097

### CN(C)c1ccc(O[C@H]2CC[C@@H]3SCCC[C@H]3C2)cc1, C17H25NOS

Frequencies (harmonic, cm-1): 18, 32, 39, 58, 91, 112, 128, 171, 186, 194, 207, 221, 244, 259, 297, 320, 334, 346, 350, 384, 403, 418, 423, 446, 464, 476, 496, 526, 534, 559, 594, 656, 699, 720, 727, 765, 804, 819, 830, 836, 847, 873, 891, 908, 924, 938, 957, 968, 974, 1004, 1016, 1024, 1044, 1065, 1082, 1085, 1099, 1112, 1125, 1130, 1141, 1150, 1162, 1167, 1177, 1195, 1209, 1221, 1235, 1256, 1257, 1276, 1281, 1290, 1300, 1322, 1330, 1334, 1348, 1350, 1354, 1370, 1377, 1383, 1388, 1398, 1399, 1418, 1445, 1463, 1470, 1483, 1484, 1489, 1495, 1497, 1497, 1504, 1509, 1516, 1535, 1558, 1624, 1671, 2971, 2978, 2992, 3002, 3004, 3011, 3026, 3028, 3029, 3036, 3041, 3064, 3079, 3085, 3087, 3087, 3093, 3099, 3105, 3131, 3139, 3193, 3204, 3222, 3223
Zero-point energy: 248.0 kcal/mol
Entropy at 298.15 K (vibrations below 60 cm^-1 counted as 60): 586.4 J/(mol K)
Rotational constants (GHz): 0.837, 0.111, 0.103

45
CN(C)c1ccc(O[C@H]2CC[C@@H]3SCCC[C@H]3C2)cc1 C17H25NOS
C 5.0390 -0.8900 3.8619
N 3.5910 -0.8984 3.7970
C 2.9428 -0.3725 4.9799
C 3.0189 -0.5467 2.5675
C 3.7262 -0.7026 1.3627
C 3.1429 -0.4087 0.1433
C 1.8339 0.0632 0.0679
O 1.3749 0.3444 -1.1892
C 0.0326 0.7902 -1.3356
C -0.0632 1.4482 -2.6974
C -1.4864 1.9289 -2.9601
C -2.4888 0.7871 -2.8319
S -4.1427 1.4574 -3.1416
C -5.0974 -0.0509 -2.8669
C -4.8237 -0.6671 -1.5044
C -3.3616 -1.0626 -1.3368
C -2.3896 0.1068 -1.4668
C -0.9539 -0.3623 -1.2328
C 1.1226 0.2369 1.2476
C 1.7129 -0.0574 2.4772
H 5.3425 -1.1485 4.8730
H 5.4597 -1.6394 3.1954
H 5.4704 0.0854 3.6031
H 1.9338 -0.7696 5.0720
H 3.5027 -0.6919 5.8548
H 2.8843 0.7240 4.9817
H 4.7430 -1.0622 1.3670
H 3.7011 -0.5334 -0.7742
H -0.1865 1.5416 -0.5683
H 0.6398 2.2793 -2.7497
H 0.2360 0.7179 -3.4532
H -1.5579 2.3735 -3.9532
H -1.7528 2.7095 -2.2409
H -2.2800 0.0402 -3.6069
H -4.8722 -0.7639 -3.6629
H -6.1420 0.2409 -2.9669
H -5.4552 -1.5501 -1.3813
H -5.1047 0.0469 -0.7276
H -3.2180 -1.5355 -0.3629
H -3.1025 -1.8149 -2.0901
H -2.6461 0.8584 -0.7096
H -0.6817 -1.1055 -1.9890
H -0.8758 -0.8524 -0.2611
H 0.1083 0.6058 1.2426
H 1.1231 0.1001 3.3664

### CN(C)c1ccc(O[C@H]2CC[C@@H]3SCCC[C@@H]3C2)cc1, C17H25NOS

Frequencies (harmonic, cm-1): 22, 35, 39, 64, 86, 114, 120, 169, 188, 198, 211, 234, 256, 270, 298, 314, 319, 341, 349, 373, 405, 429, 434, 454, 471, 475, 530, 540, 548, 568, 636, 661, 704, 725, 730, 768, 774, 812, 833, 836, 842, 852, 896, 907, 918, 930, 961, 967, 974, 986, 1021, 1024, 1031, 1070, 1078, 1089, 1094, 1104, 1116, 1122, 1135, 1143, 1172, 1176, 1185, 1189, 1202, 1222, 1239, 1241, 1253, 1271, 1278, 1292, 1299, 1318, 1328, 1341, 1344, 1347, 1352, 1368, 1370, 1375, 1387, 1400, 1419, 1421, 1444, 1458, 1476, 1481, 1486, 1491, 1495, 1496, 1506, 1506, 1508, 1511, 1524, 1554, 1625, 1667, 2952, 2965, 3013, 3020, 3029, 3031, 3038, 3040, 3041, 3044, 3060, 3075, 3083, 3085, 3086, 3090, 3092, 3099, 3115, 3130, 3152, 3190, 3200, 3206, 3217
Zero-point energy: 248.3 kcal/mol
Entropy at 298.15 K (vibrations below 60 cm^-1 counted as 60): 584.5 J/(mol K)
Rotational constants (GHz): 0.778, 0.120, 0.109

45
CN(C)c1ccc(O[C@H]2CC[C@@H]3SCCC[C@@H]3C2)cc1 C17H25NOS
C -4.7180 3.7199 0.2621
N -3.3157 4.0115 0.0058
C -3.1213 4.4711 -1.3518
C -2.4143 3.0181 0.4505
C -2.4428 2.6112 1.7947
C -1.5575 1.6692 2.2770
C -0.5925 1.1018 1.4401
O 0.2503 0.2071 2.0358
C 1.1285 -0.5491 1.2094
C 2.1614 -1.1786 2.1199
C 3.1344 -2.0075 1.2897
C 2.4215 -3.0882 0.4763
S 3.6891 -3.9321 -0.5391
C 2.7481 -4.1765 -2.0609
C 2.2923 -2.8565 -2.6840
C 1.8253 -1.8337 -1.6351
C 1.2801 -2.5260 -0.3860
C 0.3695 -1.6363 0.4649
C -0.5407 1.4990 0.1127
C -1.4507 2.4441 -0.3737
H -5.3081 4.6129 0.0635
H -5.0902 2.9056 -0.3751
H -4.8694 3.4379 1.2988
H -2.1020 4.8275 -1.4834
H -3.3229 3.6933 -2.1030
H -3.8004 5.3015 -1.5350
H -3.1536 3.0593 2.4745
H -1.5801 1.3690 3.3149
H 1.6387 0.1221 0.5104
H 1.6430 -1.8040 2.8510
H 2.6910 -0.4011 2.6702
H 3.6849 -1.3545 0.6086
H 3.8797 -2.4780 1.9328
H 1.9994 -3.8215 1.1676
H 3.4141 -4.7171 -2.7315
H 1.9032 -4.8318 -1.8534
H 3.1073 -2.4321 -3.2699
H 1.4759 -3.0738 -3.3771
H 1.0579 -1.1887 -2.0672
H 2.6607 -1.1878 -1.3593
H 0.6639 -3.3660 -0.7185
H -0.4083 -1.2024 -0.1651
H -0.1322 -2.2446 1.2226
H 0.1875 1.0869 -0.5695
H -1.3871 2.7186 -1.4155

### CN(C)c1ccc(OC[C@H]2CC[C@@H](Cl)CN2)c(S(C)(=O)=O)c1, C15H23ClN2O3S

Frequencies (harmonic, cm-1): 22, 41, 44, 50, 71, 78, 92, 120, 131, 145, 160, 183, 197, 204, 212, 216, 239, 260, 290, 299, 309, 330, 351, 358, 368, 400, 404, 445, 454, 478, 492, 500, 527, 543, 582, 599, 611, 643, 689, 721, 754, 770, 787, 811, 823, 848, 874, 878, 901, 907, 933, 946, 967, 976, 980, 990, 995, 1020, 1082, 1083, 1084, 1110, 1121, 1132, 1144, 1160, 1173, 1177, 1180, 1202, 1209, 1249, 1251, 1263, 1284, 1289, 1302, 1319, 1335, 1339, 1345, 1348, 1363, 1373, 1379, 1383, 1397, 1400, 1417, 1444, 1452, 1459, 1463, 1476, 1484, 1485, 1492, 1498, 1502, 1507, 1517, 1534, 1535, 1548, 1614, 1663, 2981, 2989, 2990, 3004, 3020, 3020, 3040, 3062, 3082, 3090, 3092, 3094, 3098, 3100, 3109, 3136, 3144, 3166, 3186, 3201, 3224, 3233, 3490
Zero-point energy: 236.1 kcal/mol
Entropy at 298.15 K (vibrations below 60 cm^-1 counted as 60): 649.6 J/(mol K)
Rotational constants (GHz): 0.522, 0.132, 0.113

45
CN(C)c1ccc(OC[C@H]2CC[C@@H](Cl)CN2)c(S(C)(=O)=O)c1 C15H23ClN2O3S
C -5.2176 -0.2162 -1.9255
N -4.4489 -1.3801 -1.5296
C -5.2123 -2.4305 -0.8872
C -3.1620 -1.1516 -1.0499
C -2.4615 -2.1268 -0.3244
C -1.1544 -1.9220 0.1025
C -0.5024 -0.7237 -0.1584
O 0.7866 -0.4664 0.1834
C 1.3080 -1.1252 1.3357
C 2.5256 -0.3423 1.7738
C 3.6334 -0.3730 0.7178
C 4.8025 0.5083 1.1411
C 4.3365 1.9117 1.4900
Cl 3.7812 2.7594 -0.0012
C 3.2018 1.8666 2.5082
N 2.1004 0.9991 2.1477
C -1.2057 0.2705 -0.8428
S -0.5098 1.8814 -1.0791
C 0.8691 1.6098 -2.1432
O -0.0191 2.3629 0.1801
O -1.4758 2.6591 -1.8009
C -2.5043 0.0641 -1.2869
H -5.3550 0.5003 -1.1068
H -4.7339 0.2975 -2.7535
H -6.1938 -0.5467 -2.2689
H -6.1967 -2.4737 -1.3445
H -5.3323 -2.2673 0.1911
H -4.7393 -3.3989 -1.0385
H -2.9263 -3.0714 -0.0897
H -0.6480 -2.7089 0.6422
H 1.5795 -2.1557 1.0901
H 0.5542 -1.1190 2.1251
H 2.9060 -0.8308 2.6803
H 3.9753 -1.3997 0.5684
H 3.2343 -0.0178 -0.2328
H 5.2670 0.0940 2.0419
H 5.5676 0.5455 0.3667
H 5.1593 2.5159 1.8658
H 3.6390 1.5070 3.4469
H 2.8162 2.8687 2.6848
H 1.5477 1.4157 1.4041
H 1.3279 2.5858 -2.2872
H 1.5605 0.9312 -1.6534
H 0.5043 1.2103 -3.0854
H -2.9848 0.8831 -1.7979

### CN(C)c1ccc(Oc2ncncn2)cc1Nc1ccns1, C14H14N6OS

Frequencies (harmonic, cm-1): 10, 26, 34, 36, 49, 78, 84, 119, 155, 176, 213, 232, 253, 260, 281, 293, 297, 331, 369, 393, 401, 428, 496, 510, 521, 554, 563, 579, 594, 606, 610, 670, 678, 692, 700, 746, 756, 765, 780, 805, 830, 836, 853, 874, 919, 922, 945, 966, 989, 1005, 1019, 1046, 1067, 1072, 1118, 1121, 1169, 1174, 1185, 1191, 1204, 1221, 1230, 1264, 1297, 1308, 1311, 1318, 1334, 1368, 1386, 1424, 1444, 1456, 1460, 1475, 1484, 1487, 1491, 1505, 1510, 1529, 1546, 1593, 1600, 1614, 1648, 1661, 2976, 2984, 3084, 3086, 3132, 3138, 3194, 3196, 3197, 3203, 3218, 3220, 3226, 3559
Zero-point energy: 173.0 kcal/mol
Entropy at 298.15 K (vibrations below 60 cm^-1 counted as 60): 596.9 J/(mol K)
Rotational constants (GHz): 0.318, 0.203, 0.134

36
CN(C)c1ccc(Oc2ncncn2)cc1Nc1ccns1 C14H14N6OS
C 3.1581 1.3257 0.1717
N 2.1065 1.8709 1.0316
C 2.3753 3.2636 1.3481
C 0.8093 1.6226 0.4927
C 0.0838 2.5500 -0.2386
C -1.1738 2.2372 -0.7562
C -1.6872 0.9816 -0.5147
O -2.9789 0.7112 -0.9602
C -3.1681 -0.2845 -1.8318
N -4.4494 -0.5251 -2.1041
C -4.6310 -1.5088 -2.9741
N -3.6770 -2.2356 -3.5622
C -2.4472 -1.8847 -3.2024
N -2.1217 -0.9185 -2.3455
C -1.0111 0.0394 0.2467
C 0.2473 0.3506 0.7443
N 0.9918 -0.5103 1.5359
C 0.8958 -1.8709 1.6556
C 1.5793 -2.6480 2.5670
C 1.3020 -4.0143 2.3551
N 0.4713 -4.3211 1.3793
S -0.0151 -2.9273 0.6379
H 2.9542 0.2798 -0.0466
H 3.2250 1.8726 -0.7769
H 4.1154 1.3979 0.6864
H 3.3046 3.3183 1.9124
H 2.4880 3.8911 0.4548
H 1.5691 3.6627 1.9588
H 0.5005 3.5289 -0.4246
H -1.7412 2.9513 -1.3333
H -5.6551 -1.7454 -3.2300
H -1.6260 -2.4323 -3.6453
H -1.4875 -0.9031 0.4676
H 1.7477 -0.0498 2.0218
H 2.2286 -2.2557 3.3339
H 1.7167 -4.8197 2.9450

### CN(C)c1ccc(S(C)(=O)=O)cc1O, C9H13NO3S

Frequencies (harmonic, cm-1): 31, 56, 64, 134, 145, 198, 216, 230, 240, 260, 276, 289, 304, 346, 390, 410, 414, 493, 508, 511, 542, 587, 625, 644, 660, 743, 766, 781, 842, 904, 920, 965, 968, 975, 982, 1072, 1095, 1122, 1134, 1172, 1187, 1194, 1223, 1242, 1288, 1312, 1338, 1350, 1372, 1382, 1446, 1459, 1463, 1471, 1479, 1492, 1507, 1509, 1526, 1538, 1627, 1657, 2985, 2988, 3060, 3089, 3091, 3134, 3141, 3166, 3176, 3199, 3212, 3217, 3661
Zero-point energy: 136.1 kcal/mol
Entropy at 298.15 K (vibrations below 60 cm^-1 counted as 60): 490.9 J/(mol K)
Rotational constants (GHz): 1.477, 0.327, 0.298

27
CN(C)c1ccc(S(C)(=O)=O)cc1O C9H13NO3S
C 2.7939 0.8788 -1.2313
N 1.4406 1.0549 -1.7625
C 1.3619 0.6093 -3.1448
C 0.4612 0.4880 -0.8972
C -0.0948 -0.7775 -1.0450
C -1.0441 -1.2398 -0.1380
C -1.4251 -0.4149 0.9116
S -2.6046 -1.0049 2.0825
C -1.5963 -1.6582 3.3795
O -3.3116 -2.1011 1.4887
O -3.3137 0.1212 2.6142
C -0.9055 0.8669 1.0694
C 0.0345 1.3148 0.1562
O 0.5336 2.5670 0.2602
H 3.1041 -0.1725 -1.2610
H 3.4903 1.4675 -1.8261
H 2.8336 1.2235 -0.2003
H 1.6645 -0.4372 -3.2722
H 0.3450 0.7298 -3.5099
H 2.0269 1.2260 -3.7464
H 0.2078 -1.4073 -1.8693
H -1.4976 -2.2139 -0.2453
H -2.2861 -2.0431 4.1274
H -0.9786 -2.4576 2.9806
H -0.9909 -0.8573 3.7943
H -1.2580 1.5180 1.8562
H 1.0090 2.7196 -0.5717